Reaction enthalpies from bond strengths (computed, isolated molecules, 298.15 K, bond dissociation enthalpies in kJ/mol, ±3 kJ/mol)

CC(=O)N=Cc1ccc(C(F)(F)F)cc1 + Br → CBr + O=CN=Cc1ccc(C(F)(F)F)cc1
Broken: C-C in CC(=O)N=Cc1ccc(C(F)(F)F)cc1 277.5, Br-H in Br 364.7
Formed: C-Br in CBr 293.5, C-H in O=CN=Cc1ccc(C(F)(F)F)cc1 294.7
ΔH = 642.2 - 588.2 = 54.0 kJ/mol